**Enthalpies of isomers (computed, isolated molecules, 298.15 K, ±0.7 kcal/mol)**

C12H18N2O

isomer: relative enthalpy (kcal/mol)
CC(C)CC(=O)Nc1cccc(CN)c1: 7.4
CC(C)(C)CC(=O)Nc1cccc(N)c1: 0.0
CC(C)(C)c1cccc(NC(=O)CN)c1: 4.4

C13H14N8O2

CC(=O)N(CCc1ccccn1)c1[nH]ncc1Nc1nnon1: 14.2
O=C(C[C@@H]([C@@H]1CCOC1)n1cnnc1)c1n[nH]c2cnnnc12: 36.8
NC(=O)c1cc(C/N=C/c2nn[nH]n2)nc(C(=O)C2CCC2)n1: 0.0

C7H10O4

COC[C@@H]1COC(=O)[C@H]1C=O: 31.5
C#CCCOC(=O)OCCO: 56.6
C=C(C)[C@@H](CC(=O)O)C(=O)O: 0.0
OCOCOCc1ccco1: 51.2
C=C[C@@H](OC/C=C\O)C(=O)O: 43.7